Reaction energies (calculated, isolated molecules, 298.15 K, ±1.8 to 5 kJ/mol)

| reaction | type | ΔH (kJ/mol) |
| --- | --- | --- |
| CC(C)(C)CN=CCO + C (methane) = CC(C)(C)C (neopentane) + CN=CCO | exchange of groups with methane | 19 |
| CC(C)(C)CN=CCO = CC(C)(C)CN=CC=O + [H][H] (hydrogen) | loss of hydrogen from the alcohol | 84 |
| CC(C)(C)CN=CCO + ClCl (chlorine) = CC(C)(C)CN=CC(O)Cl + Cl (hydrogen chloride) | chlorination of a saturated carbon | -138 |
| CC(C)(C)CN=CCO + ClCl (chlorine) = CC(C)(C)C(Cl)N=CCO + Cl (hydrogen chloride) | chlorination of a saturated carbon | -133 |
| CC(C)(C)CN=CCO + C (methane) = CC(C)C (isobutane) + CCN=CCO | exchange of groups with methane | 23 |
| CC(C)(C)CN=CCO + [H][H] (hydrogen) = CC(C)(C)CNCCO | hydrogenation of the C=N bond | -79 |
| CC(=O)Nc1nc(Cl)cs1 + ClCl (chlorine) = O=C(CCl)Nc1nc(Cl)cs1 + Cl (hydrogen chloride) | chlorination of a saturated carbon | -107 |
| CC(=O)Nc1nc(Cl)cs1 + O[N+](=O)[O-] (nitric acid) = CC(=O)Nc1nc(Cl)c([N+](=O)[O-])s1 + O (water) | nitration of the aromatic ring with nitric acid | -93 |
| CC(=O)Nc1nc(Cl)cs1 + C (methane) = CC (ethane) + O=CNc1nc(Cl)cs1 | exchange of groups with methane | 41 |
| CC(=O)Nc1nc(Cl)cs1 + O (water) = CC(=O)O (acetic acid) + Nc1nc(Cl)cs1 | hydrolysis of the C(=O)-N bond | 12 |
| CC(=O)Nc1nc(Cl)cs1 + ClCl (chlorine) = CC(=O)Nc1nc(Cl)c(Cl)s1 + Cl (hydrogen chloride) | chlorination of the aromatic ring | -101 |
| CC(=O)OC(O)C(O)Cc1cccs1 + C (methane) = CC(=O)OC(C)O + OCCc1cccs1 (2-(2-hydroxyethyl)thiophene) | exchange of groups with methane | 25 |
| CC(=O)OC(O)C(O)Cc1cccs1 = CC(=O)OC=C(O)Cc1cccs1 + O (water) | loss of water | 70 |
| CC(=O)OC(O)C(O)Cc1cccs1 + ClCl (chlorine) = CC(=O)OC(O)C(O)C(Cl)c1cccs1 + Cl (hydrogen chloride) | chlorination of a saturated carbon | -111 |
| CC(=O)OC(O)C(O)Cc1cccs1 + ClCl (chlorine) = CC(=O)OC(O)C(O)Cc1ccc(Cl)s1 + Cl (hydrogen chloride) | chlorination of the aromatic ring | -104 |
| CC(=O)OC(O)C(O)Cc1cccs1 + C (methane) = CC(=O)OCO + CC(O)Cc1cccs1 | exchange of groups with methane | 31 |
| CC(=O)OC(O)C(O)Cc1cccs1 + O[N+](=O)[O-] (nitric acid) = CC(=O)OC(O)C(O)Cc1sccc1[N+](=O)[O-] + O (water) | nitration of the aromatic ring with nitric acid | -119 |
| CC(=O)OC(O)C(O)Cc1cccs1 = CC(=O)OC(O)C(=O)Cc1cccs1 + [H][H] (hydrogen) | loss of hydrogen from the alcohol | 93 |
| CC(=O)OC(O)C(O)Cc1cccs1 + O (water) = CC(=O)O (acetic acid) + OC(O)C(O)Cc1cccs1 | hydrolysis of the C(=O)-O bond | 11 |
| Oc1ccc(Br)nn1 + O[N+](=O)[O-] (nitric acid) = O=[N+]([O-])c1cc(O)nnc1Br + O (water) | nitration of the aromatic ring with nitric acid | -80 |
| Oc1ccc(Br)nn1 + ClCl (chlorine) = Oc1cc(Cl)c(Br)nn1 + Cl (hydrogen chloride) | chlorination of the aromatic ring | -110 |
| Oc1ccc(Br)nn1 + Cl (hydrogen chloride) = Oc1ccc(Cl)nn1 + Br (hydrogen bromide) | exchange of bromine for chlorine | 3 |
| Oc1ccc(Br)nn1 + O[N+](=O)[O-] (nitric acid) = O=[N+]([O-])c1cc(Br)nnc1O + O (water) | nitration of the aromatic ring with nitric acid | -90 |
| Oc1ccc(Br)nn1 + ClCl (chlorine) = Oc1nnc(Br)cc1Cl + Cl (hydrogen chloride) | chlorination of the aromatic ring | -110 |
| CN(C)C(N)C(=O)OCS + ClCl (chlorine) = CN(CCl)C(N)C(=O)OCS + Cl (hydrogen chloride) | chlorination of a saturated carbon | -126 |
| CN(C)C(N)C(=O)OCS + O (water) = CN(C)C(N)C(=O)O + OCS | hydrolysis of the C(=O)-O bond | 12 |
| CN(C)C(N)C(=O)OCS + ClCl (chlorine) = CN(C)C(N)C(=O)OC(S)Cl + Cl (hydrogen chloride) | chlorination of a saturated carbon | -103 |
| CN(C)C(N)C(=O)OCS + C (methane) = CC(=O)OCS + CN(C)CN | exchange of groups with methane | 9 |
| CN(C)C(N)C(=O)OCS + C (methane) = CC(N)N(C)C + O=COCS | exchange of groups with methane | 32 |
| CC(Cl)CCO + O (water) = CC(O)CCO + Cl (hydrogen chloride) | exchange of chlorine for hydroxyl | 19 |
| CC(Cl)CCO + ClCl (chlorine) = CC(Cl)CC(O)Cl + Cl (hydrogen chloride) | chlorination of a saturated carbon | -143 |
| CC(Cl)CCO = C=CC(C)Cl + O (water) | loss of water | 43 |
| CC(Cl)CCO = CC=CCO + Cl (hydrogen chloride) | loss of hydrogen chloride | 69 |
| CC(Cl)CCO + C (methane) = CC (ethane) + OCCCCl | exchange of groups with methane | 25 |
| CC(Cl)CCO = C=CCCO + Cl (hydrogen chloride) | loss of hydrogen chloride | 74 |
| CC(Cl)CCO + ClCl (chlorine) = CC(Cl)(Cl)CCO + Cl (hydrogen chloride) | chlorination of a saturated carbon | -113 |
| CC(Cl)CCO = CC(Cl)CC=O + [H][H] (hydrogen) | loss of hydrogen from the alcohol | 76 |
| COCC(=O)C1CO1 + NO (hydroxylamine) = COCC(=NO)C1CO1 + O (water) | oxime formation | -45 |
| COCC(=O)C1CO1 + [H][H] (hydrogen) = COCC(O)C1CO1 | hydrogenation of the C=O bond | -79 |
| COCC(=O)C1CO1 + ClCl (chlorine) = COCC(=O)C1OC1Cl + Cl (hydrogen chloride) | chlorination of a saturated carbon | -123 |
| COCC(=O)C1CO1 + O (water) = COCC(=O)C(O)CO | opening of the epoxide with water | -113 |
| COCC(=O)C1CO1 + O (water) = COCC(O)(O)C1CO1 | hydration of the carbonyl group | -42 |
| COCC(=O)C1CO1 + C (methane) = CC(=O)C1CO1 (acetyloxirane) + COC (dimethyl ether) | exchange of groups with methane | 7 |
| COCC(=O)C1CO1 + ClCl (chlorine) = COCC(=O)C1(Cl)CO1 + Cl (hydrogen chloride) | chlorination of a saturated carbon | -115 |
| COCC(=O)C1CO1 + C (methane) = CCOC + O=CC1CO1 (formyloxirane) | exchange of groups with methane | 25 |
| c1ccc2cc(OCCC3CCOC3)ccc2c1 + ClCl (chlorine) = ClC1(CCOc2ccc3ccccc3c2)CCOC1 + Cl (hydrogen chloride) | chlorination of a saturated carbon | -135 |
| c1ccc2cc(OCCC3CCOC3)ccc2c1 + O[N+](=O)[O-] (nitric acid) = O=[N+]([O-])c1cccc2ccc(OCCC3CCOC3)cc12 + O (water) | nitration of the aromatic ring with nitric acid | -117 |
| c1ccc2cc(OCCC3CCOC3)ccc2c1 + O[N+](=O)[O-] (nitric acid) = O=[N+]([O-])c1cc2ccccc2cc1OCCC1CCOC1 + O (water) | nitration of the aromatic ring with nitric acid | -104 |
| c1ccc2cc(OCCC3CCOC3)ccc2c1 + C (methane) = CC1CCOC1 + CCOc1ccc2ccccc2c1 | exchange of groups with methane | 11 |
| c1ccc2cc(OCCC3CCOC3)ccc2c1 + ClCl (chlorine) = ClC1OCCC1CCOc1ccc2ccccc2c1 + Cl (hydrogen chloride) | chlorination of a saturated carbon | -148 |
| c1ccc2cc(OCCC3CCOC3)ccc2c1 + C (methane) = CCC1CCOC1 + COc1ccc2ccccc2c1 | exchange of groups with methane | 25 |
| c1ccc2cc(OCCC3CCOC3)ccc2c1 + ClCl (chlorine) = Clc1cc2ccccc2cc1OCCC1CCOC1 + Cl (hydrogen chloride) | chlorination of the aromatic ring | -116 |
| c1ccc2cc(OCCC3CCOC3)ccc2c1 + ClCl (chlorine) = Clc1cccc2cc(OCCC3CCOC3)ccc12 + Cl (hydrogen chloride) | chlorination of the aromatic ring | -123 |
| C=C(C=Cc1ccc([N+](=O)[O-])cc1)C(F)F + O (water) = C=C(C(F)F)C(O)Cc1ccc([N+](=O)[O-])cc1 | addition of water to the C=C bond | -21 |
| C=C(C=Cc1ccc([N+](=O)[O-])cc1)C(F)F + 3 [H][H] (hydrogen) = C=C(C=Cc1ccc(N)cc1)C(F)F + 2 O (water) | reduction of the nitro group with hydrogen | -459 |
| C=C(C=Cc1ccc([N+](=O)[O-])cc1)C(F)F + [H][H] (hydrogen) = C=C(CCc1ccc([N+](=O)[O-])cc1)C(F)F | hydrogenation of the C=C bond | -100 |
| C=C(C=Cc1ccc([N+](=O)[O-])cc1)C(F)F + BrBr (bromine) = C=C(C(F)F)C(Br)C(Br)c1ccc([N+](=O)[O-])cc1 | addition of bromine to the C=C bond | -81 |
| C=C(C=Cc1ccc([N+](=O)[O-])cc1)C(F)F + ClCl (chlorine) = C=C(C=Cc1ccc([N+](=O)[O-])cc1Cl)C(F)F + Cl (hydrogen chloride) | chlorination of the aromatic ring | -113 |
| C=C(C=Cc1ccc([N+](=O)[O-])cc1)C(F)F + C=CC=C (1,3-butadiene) = O=[N+]([O-])c1ccc(C=CC2(C(F)F)CC=CCC2)cc1 | Diels-Alder reaction with 1,3-butadiene | -160 |
| C=C(C=Cc1ccc([N+](=O)[O-])cc1)C(F)F + [H][H] (hydrogen) = CC(C=Cc1ccc([N+](=O)[O-])cc1)C(F)F | hydrogenation of the C=C bond | -119 |
| C=C(C=Cc1ccc([N+](=O)[O-])cc1)C(F)F + ClCl (chlorine) = C=C(C=Cc1ccc([N+](=O)[O-])c(Cl)c1)C(F)F + Cl (hydrogen chloride) | chlorination of the aromatic ring | -93 |
| CCOC1(C(=O)Nc2cnc([Si](C)(C)C)[nH]2)CCCCC1 + O[N+](=O)[O-] (nitric acid) = CCOC1(C(=O)Nc2[nH]c([Si](C)(C)C)nc2[N+](=O)[O-])CCCCC1 + O (water) | nitration of the aromatic ring with nitric acid | -149 |
| CCOC1(C(=O)Nc2cnc([Si](C)(C)C)[nH]2)CCCCC1 + C (methane) = CCOC1(C)CCCCC1 + C[Si](C)(C)c1ncc(NC=O)[nH]1 | exchange of groups with methane | 52 |
| CCOC1(C(=O)Nc2cnc([Si](C)(C)C)[nH]2)CCCCC1 + ClCl (chlorine) = CC(Cl)OC1(C(=O)Nc2cnc([Si](C)(C)C)[nH]2)CCCCC1 + Cl (hydrogen chloride) | chlorination of a saturated carbon | -129 |
| CCOC1(C(=O)Nc2cnc([Si](C)(C)C)[nH]2)CCCCC1 + ClCl (chlorine) = CCOC1(C(=O)Nc2cnc([Si](C)(C)C)[nH]2)CCCCC1Cl + Cl (hydrogen chloride) | chlorination of a saturated carbon | -118 |
| CCOC1(C(=O)Nc2cnc([Si](C)(C)C)[nH]2)CCCCC1 + ClCl (chlorine) = CCOC1(C(=O)Nc2[nH]c([Si](C)(C)C)nc2Cl)CCCCC1 + Cl (hydrogen chloride) | chlorination of the aromatic ring | -119 |
| CCOC1(C(=O)Nc2cnc([Si](C)(C)C)[nH]2)CCCCC1 + O (water) = CCOC1(C(=O)O)CCCCC1 + C[Si](C)(C)c1ncc(N)[nH]1 | hydrolysis of the C(=O)-N bond | 51 |
| CC(C)COC(=O)C(N)N(C)C + ClCl (chlorine) = CN(C)C(N)C(=O)OCC(C)(C)Cl + Cl (hydrogen chloride) | chlorination of a saturated carbon | -130 |
| CC(C)COC(=O)C(N)N(C)C + C (methane) = CC(=O)OCC(C)C + CN(C)CN | exchange of groups with methane | 13 |
| CC(C)COC(=O)C(N)N(C)C + O (water) = CC(C)CO + CN(C)C(N)C(=O)O | hydrolysis of the C(=O)-O bond | 22 |
| CC(C)COC(=O)C(N)N(C)C + ClCl (chlorine) = CC(CCl)COC(=O)C(N)N(C)C + Cl (hydrogen chloride) | chlorination of a saturated carbon | -118 |
| CC(C)CC=NO + [H][H] (hydrogen) = CC(C)CCNO | hydrogenation of the C=N bond | -53 |
| CC(C)CC=NO + ClCl (chlorine) = CC(C)C(Cl)C=NO + Cl (hydrogen chloride) | chlorination of a saturated carbon | -122 |
| CC(C)CC=NO + C (methane) = CC(C)C (isobutane) + CC=NO | exchange of groups with methane | 10 |
| CC(C)CC=NO + ClCl (chlorine) = CC(C)(Cl)CC=NO + Cl (hydrogen chloride) | chlorination of a saturated carbon | -139 |
| CC(C)CC=NO + C (methane) = C=NO + CCC(C)C | exchange of groups with methane | 32 |